Computed conformers (isolated molecules, atoms numbered as in the SMILES, hydrogens last, ±0.004 eV):

**C=C([C@@H]1[C@@H](Cl)N(C=O)[C@@H](Br)S[C@@H]1CO)N(N)C#N**

| conformer | shape | relative energy (eV) |
| --- | --- | --- |
| 1 | C1-C2-C3-C4 46°; C4-N6-C7-O8 174°; S11-C12-C13-O14 -176°; C12-C13-O14-H28 179°; C1-C2-N15-N16 -145° | 0.000 |
| 2 | C1-C2-C3-C4 46°; C4-N6-C7-O8 175°; S11-C12-C13-O14 178°; C12-C13-O14-H28 -175°; C1-C2-N15-N16 1° | 0.077 |
| 3 | C1-C2-C3-C4 -143°; C4-N6-C7-O8 178°; S11-C12-C13-O14 -179°; C12-C13-O14-H28 -168°; C1-C2-N15-N16 110° | 0.111 |
| 4 | C1-C2-C3-C4 48°; C4-N6-C7-O8 -7°; S11-C12-C13-O14 -171°; C12-C13-O14-H28 -69°; C1-C2-N15-N16 63°; hydrogen bond N16-H···O14 2.28 Å | 0.143 |
| 5 | C1-C2-C3-C4 107°; C4-N6-C7-O8 -6°; S11-C12-C13-O14 72°; C12-C13-O14-H28 -61°; C1-C2-N15-N16 -2° | 0.164 |

**C=C([C@@H]1[C@@H](Cl)N(C=O)[C@H](Br)S[C@@H]1CO)N(N)C#N**

| conformer | shape | relative energy (eV) |
| --- | --- | --- |
| 1 | C1-C2-C3-C4 13°; C4-N6-C7-O8 5°; S11-C12-C13-O14 56°; C12-C13-O14-H28 -67°; C1-C2-N15-N16 -142° | 0.000 |
| 2 | C1-C2-C3-C4 45°; C4-N6-C7-O8 -169°; S11-C12-C13-O14 -79°; C12-C13-O14-H28 73°; C1-C2-N15-N16 3° | 0.000 |
| 3 | C1-C2-C3-C4 47°; C4-N6-C7-O8 -169°; S11-C12-C13-O14 -79°; C12-C13-O14-H28 73°; C1-C2-N15-N16 1° | 0.007 |
| 4 | C1-C2-C3-C4 -131°; C4-N6-C7-O8 -172°; S11-C12-C13-O14 55°; C12-C13-O14-H28 -68°; C1-C2-N15-N16 6° | 0.075 |
| 5 | C1-C2-C3-C4 45°; C4-N6-C7-O8 -9°; S11-C12-C13-O14 57°; C12-C13-O14-H28 64°; C1-C2-N15-N16 -1° | 0.087 |

**C=C([C@@H]1C[C@@H](C)CCO1)[Si](C)(C)C**

| conformer | shape | relative energy (eV) |
| --- | --- | --- |
| 1 | C1-C2-C3-C4 -12°; C1-C2-Si10-C11 104°; C2 on C3 axial; C6 on C5 equatorial | 0.000 |
| 2 | C1-C2-C3-C4 117°; C1-C2-Si10-C11 25°; C2 on C3 equatorial; C6 on C5 axial | 0.047 |
| 3 | C1-C2-C3-C4 142°; C1-C2-Si10-C11 -109°; C2 on C3 axial; C6 on C5 equatorial | 0.055 |
| 4 | C1-C2-C3-C4 -93°; C1-C2-Si10-C11 15° | 0.161 |

**C=C([C@@H]1C[C@H](C)CCO1)[Si](C)(C)C**

| conformer | shape | relative energy (eV) |
| --- | --- | --- |
| 1 | C1-C2-C3-C4 -17°; C1-C2-Si10-C11 -17°; C2 on C3 equatorial; C6 on C5 equatorial | 0.000 |
| 2 | C1-C2-C3-C4 118°; C1-C2-Si10-C11 144°; C2 on C3 equatorial; C6 on C5 equatorial | 0.027 |
| 3 | C1-C2-C3-C4 -120°; C1-C2-Si10-C11 92°; C2 on C3 equatorial; C6 on C5 equatorial | 0.047 |